# Calculated vibrations of O=C=C(CC1CC1)c1ccccc1, C12H12O (isolated molecules, harmonic)

Frequencies (harmonic, cm-1): 29, 55, 74, 109, 123, 152, 233, 303, 311, 379, 402, 408, 495, 506, 534, 627, 688, 703, 748, 761, 781, 818, 847, 849, 906, 919, 962, 982, 986, 999, 1015, 1034, 1053, 1059, 1080, 1106, 1138, 1154, 1174, 1203, 1210, 1227, 1272, 1282, 1302, 1319, 1370, 1398, 1430, 1475, 1485, 1499, 1520, 1537, 1624, 1651, 2162, 3009, 3052, 3142, 3148, 3157, 3164, 3182, 3192, 3201, 3210, 3230, 3243
Zero-point energy: 541 kJ/mol
Entropy at 298.15 K (vibrations below 60 cm^-1 counted as 60): 452.1 J/(mol K)
Rotational constants (GHz): 1.778, 0.442, 0.363